## Computed electron affinities of radicals (isolated molecules, 298.15 K, machine-learned potential, ±0.6 kcal/mol)

| radical | anion | electron affinity (kcal/mol) |
| --- | --- | --- |
| CC(=O)Oc1cccc(C(=O)[CH]N)c1 | CC(=O)Oc1cccc(C(=O)[CH-]N)c1 | 35.8 |
| CC(=O)Oc1cccc(C(=O)C[NH])c1 | CC(=O)Oc1cccc(C(=O)C[NH-])c1 | 37.3 |
| CC(=O)Oc1cccc(C(=O)[CH]F)c1 | CC(=O)Oc1cccc(C(=O)[CH-]F)c1 | 51.6 |
| CC(=O)c1cccc(C(=O)[CH]C(C)C)c1 | CC(=O)c1cccc(C(=O)[CH-]C(C)C)c1 | 52.4 |
| [CH2]C(=O)c1cccc(C(=O)CC(C)C)c1 | [CH2-]C(=O)c1cccc(C(=O)CC(C)C)c1 | 53.9 |
| CC(=O)Oc1cccc(C(=O)[CH]Cl)c1 | CC(=O)Oc1cccc(C(=O)[CH-]Cl)c1 | 54.9 |
| [CH2]C(=O)c1cccc(C(=O)CC(N)=O)c1 | [CH2-]C(=O)c1cccc(C(=O)CC(N)=O)c1 | 55.9 |
| [CH2]C(=O)Oc1cccc(C(=O)CF)c1 | [CH2-]C(=O)Oc1cccc(C(=O)CF)c1 | 56.0 |
| [CH2]C(=O)Oc1cccc(C(=O)CN)c1 | [CH2-]C(=O)Oc1cccc(C(=O)CN)c1 | 56.8 |
| [CH2]C(=O)Oc1cccc(C(=O)CCl)c1 | [CH2-]C(=O)Oc1cccc(C(=O)CCl)c1 | 59.0 |
| [CH2]C(=O)Oc1cccc(C(=O)CC=O)c1 | [CH2-]C(=O)Oc1cccc(C(=O)CC=O)c1 | 59.8 |
| [CH2]C(=O)c1cccc(C(=O)CC#N)c1 | [CH2-]C(=O)c1cccc(C(=O)CC#N)c1 | 60.4 |
| [CH2]C(=O)Oc1cccc(C(=O)C[N+](=O)[O-])c1 | [CH2-]C(=O)Oc1cccc(C(=O)C[N+](=O)[O-])c1 | 63.3 |
| CC(=O)Oc1cccc(C(=O)[CH]C=O)c1 | CC(=O)Oc1cccc(C(=O)[CH-]C=O)c1 | 71.6 |
| CC(=O)c1cccc(C(=O)[CH]C(N)=O)c1 | CC(=O)c1cccc(C(=O)[CH-]C(N)=O)c1 | 73.5 |
| CC(=O)c1cccc(C(=O)[CH]C#N)c1 | CC(=O)c1cccc(C(=O)[CH-]C#N)c1 | 75.8 |
| CC(=O)c1cccc(C(=O)CC([NH])=O)c1 | CC(=O)c1cccc(C(=O)CC([NH-])=O)c1 | 80.4 |